## Conformers, calculated (gas phase, atoms numbered as in the SMILES, hydrogens last, from a machine-learned potential, ±0.004 eV)

### c1c[nH]c(/N=N/[C@H]2CO[C@H]3NCCC[C@@]34NCC[C@@H]24)n1

conformer	shape	ΔE (eV)
1	N3-C4-N5-N6 3°; N5-N6-C7-C8 134°; N6 on C7 axial; N11 on C10 equatorial; C14 on C15 equatorial; N16 on C15 axial; C18 on C19 equatorial; O9 on C10 equatorial; N16 on C15 axial; C19 on C15 equatorial	0.000
2	N3-C4-N5-N6 2°; N5-N6-C7-C8 133°; N6 on C7 axial; N11 on C10 equatorial; C14 on C15 equatorial; N16 on C15 axial; C18 on C19 equatorial; O9 on C10 equatorial; N16 on C15 axial; C19 on C15 equatorial	0.030
3	N3-C4-N5-N6 0°; N5-N6-C7-C8 121°	0.143

### c1c[nH]c(/N=N/[C@H]2CO[C@@H]3NCCC[C@]34NCC[C@@H]24)n1

conformer	shape	ΔE (eV)
1	N3-C4-N5-N6 2°; N5-N6-C7-C8 140°	0.000
2	N3-C4-N5-N6 3°; N5-N6-C7-C8 145°	0.048
3	N3-C4-N5-N6 176°; N5-N6-C7-C8 135°	0.068

### N[C@](O)(CCc1ccccc1)C1CCC1

conformer	shape	ΔE (eV)
1	H16-N1-C2-O3 55°; N1-C2-O3-H18 -73°; N1-C2-C4-C5 49°; C2-C4-C5-C6 61°; C4-C5-C6-C7 62°	0.000
2	H16-N1-C2-O3 73°; N1-C2-O3-H18 35°; N1-C2-C4-C5 -72°; C2-C4-C5-C6 63°; C4-C5-C6-C7 64°	0.013
3	H16-N1-C2-O3 -72°; N1-C2-O3-H18 57°; N1-C2-C4-C5 57°; C2-C4-C5-C6 176°; C4-C5-C6-C7 -93°	0.013
4	H16-N1-C2-O3 52°; N1-C2-O3-H18 -168°; N1-C2-C4-C5 -64°; C2-C4-C5-C6 174°; C4-C5-C6-C7 93°	0.016
5	H16-N1-C2-O3 59°; N1-C2-O3-H18 -71°; N1-C2-C4-C5 -60°; C2-C4-C5-C6 -83°; C4-C5-C6-C7 119°	0.033

### C1C[C@H]2CSC[C@]2(CN2CC[C@H]3CC[C@H]3C2)CCS1

conformer	shape	ΔE (eV)
1	C6-C7-C8-N9 -58°; C7-C8-N9-C10 -121°; C8 on N9 equatorial; C13 on C12 axial; C14 on C15 axial	0.000
2	C6-C7-C8-N9 -178°; C7-C8-N9-C10 -122°	0.022
3	C6-C7-C8-N9 62°; C7-C8-N9-C10 -93°	0.080
4	C6-C7-C8-N9 75°; C7-C8-N9-C10 146°	0.114

### C1C[C@H]2CSC[C@]2(CN2CC[C@@H]3CC[C@H]3C2)CCS1

conformer	shape	ΔE (eV)
1	C6-C7-C8-N9 -59°; C7-C8-N9-C10 112°; C8 on N9 equatorial; C13 on C12 equatorial; C14 on C15 equatorial	0.000
2	C6-C7-C8-N9 -57°; C7-C8-N9-C10 113°; C8 on N9 equatorial; C13 on C12 equatorial; C14 on C15 equatorial	0.001
3	C6-C7-C8-N9 179°; C7-C8-N9-C10 110°; C8 on N9 equatorial; C13 on C12 equatorial; C14 on C15 equatorial	0.025
4	C6-C7-C8-N9 -60°; C7-C8-N9-C10 -118°; C8 on N9 axial; C13 on C12 equatorial; C14 on C15 equatorial	0.063
5	C6-C7-C8-N9 -180°; C7-C8-N9-C10 117°; C8 on N9 equatorial; C13 on C12 equatorial; C14 on C15 equatorial	0.080

### C1C[C@H]2CSC[C@]2(CN2CC[C@@H]3CC[C@@H]3C2)CCS1

conformer	shape	ΔE (eV)
1	C6-C7-C8-N9 -55°; C7-C8-N9-C10 -127°	0.000
2	C6-C7-C8-N9 -57°; C7-C8-N9-C10 -117°	0.015
3	C6-C7-C8-N9 -60°; C7-C8-N9-C10 111°; C8 on N9 equatorial; C13 on C12 axial; C14 on C15 axial	0.045
4	C6-C7-C8-N9 -178°; C7-C8-N9-C10 117°; C8 on N9 equatorial; C13 on C12 axial; C14 on C15 axial	0.076
5	C6-C7-C8-N9 -176°; C7-C8-N9-C10 -131°	0.092